# Calculated conformers (gas phase, atoms numbered as in the SMILES, hydrogens last, machine-learned potential, ±0.1 kcal/mol)

## COc1nc(C(F)(F)F)ncc1F

| conformer | shape | energy above the lowest (kcal/mol) |
| --- | --- | --- |
| 1 | C1-O2-C3-N4 0°; N4-C5-C6-F7 180° | 0.00 |
| 2 | C1-O2-C3-N4 179°; N4-C5-C6-F7 35° | 6.50 |

## COc1nc(C(F)F)c(C(=O)Cc2ccccc2)o1

| conformer | shape | energy above the lowest (kcal/mol) |
| --- | --- | --- |
| 1 | C1-O2-C3-N4 0°; N4-C5-C6-F7 58°; C5-C9-C10-O11 -6°; C9-C10-C12-C13 -76°; C10-C12-C13-C14 114° | 0.00 |
| 2 | C1-O2-C3-N4 1°; N4-C5-C6-F7 59°; C5-C9-C10-O11 6°; C9-C10-C12-C13 78°; C10-C12-C13-C14 -108° | 0.00 |
| 3 | C1-O2-C3-N4 -1°; N4-C5-C6-F7 -61°; C5-C9-C10-O11 1°; C9-C10-C12-C13 -176°; C10-C12-C13-C14 110° | 1.26 |
| 4 | C1-O2-C3-N4 -1°; N4-C5-C6-F7 -58°; C5-C9-C10-O11 -1°; C9-C10-C12-C13 -170°; C10-C12-C13-C14 101° | 1.28 |
| 5 | C1-O2-C3-N4 0°; N4-C5-C6-F7 118°; C5-C9-C10-O11 6°; C9-C10-C12-C13 76°; C10-C12-C13-C14 66° | 2.77 |

## COc1nc(C(F)F)c2ccc(N)cc2n1

| conformer | shape | energy above the lowest (kcal/mol) |
| --- | --- | --- |
| 1 | C1-O2-C3-N4 -179°; N4-C5-C6-F7 121°; C11-C12-N13-H23 -25° | 0.00 |
| 2 | C1-O2-C3-N4 1°; N4-C5-C6-F7 121°; C11-C12-N13-H23 25° | 1.83 |
| 3 | C1-O2-C3-N4 180°; N4-C5-C6-F7 1°; C11-C12-N13-H23 -162° | 3.38 |
| 4 | C1-O2-C3-N4 0°; N4-C5-C6-F7 119°; C11-C12-N13-H23 162° | 4.42 |

## COc1nc([C@@H](N)OC)ns1

| conformer | shape | energy above the lowest (kcal/mol) |
| --- | --- | --- |
| 1 | C1-O2-C3-N4 0°; N4-C5-C6-N7 -47°; C5-C6-N7-H16 175°; C5-C6-O8-C9 72° | 0.00 |
| 2 | C1-O2-C3-N4 0°; N4-C5-C6-N7 133°; C5-C6-N7-H16 173°; C5-C6-O8-C9 65° | 1.41 |
| 3 | C1-O2-C3-N4 0°; N4-C5-C6-N7 156°; C5-C6-N7-H16 45°; C5-C6-O8-C9 -61° | 1.57 |
| 4 | C1-O2-C3-N4 1°; N4-C5-C6-N7 166°; C5-C6-N7-H16 -82°; C5-C6-O8-C9 168° | 1.82 |
| 5 | C1-O2-C3-N4 0°; N4-C5-C6-N7 -39°; C5-C6-N7-H16 51°; C5-C6-O8-C9 -58° | 2.03 |

## COc1nc([C@@H](Nc2ccc(SC)nc2NC(C)=O)SC)no1

| conformer | shape | energy above the lowest (kcal/mol) |
| --- | --- | --- |
| 1 | C1-O2-C3-N4 0°; N4-C5-C6-N7 -44°; C5-C6-N7-C8 -176°; C6-N7-C8-C9 74°; C10-C11-S12-C13 -2°; hydrogen bond N7-H···O19 1.90 Å | 0.00 |
| 2 | C1-O2-C3-N4 -179°; N4-C5-C6-N7 151°; C5-C6-N7-C8 -164°; C6-N7-C8-C9 -3°; C10-C11-S12-C13 177°; hydrogen bond N7-H···O19 1.84 Å | 0.44 |
| 3 | C1-O2-C3-N4 1°; N4-C5-C6-N7 144°; C5-C6-N7-C8 179°; C6-N7-C8-C9 75°; C10-C11-S12-C13 179°; hydrogen bond N7-H···O19 1.92 Å | 1.21 |
| 4 | C1-O2-C3-N4 -1°; N4-C5-C6-N7 52°; C5-C6-N7-C8 55°; C6-N7-C8-C9 10°; C10-C11-S12-C13 179°; hydrogen bond N7-H···O19 1.80 Å | 1.30 |
| 5 | C1-O2-C3-N4 0°; N4-C5-C6-N7 -170°; C5-C6-N7-C8 64°; C6-N7-C8-C9 -3°; C10-C11-S12-C13 0°; hydrogen bond N7-H···O19 1.79 Å | 2.71 |

## COc1nc([C@@H](O)c2cc([Si](C)(C)C)ccn2)ncc1C(C)=O

| conformer | shape | energy above the lowest (kcal/mol) |
| --- | --- | --- |
| 1 | C1-O2-C3-N4 1°; N4-C5-C6-O7 -36°; C5-C6-O7-H28 99°; C5-C6-C8-C9 73°; C9-C10-Si11-C12 -177°; hydrogen bond O7-H···N17 2.01 Å | 0.00 |
| 2 | C1-O2-C3-N4 1°; N4-C5-C6-O7 -38°; C5-C6-O7-H28 102°; C5-C6-C8-C9 69°; C9-C10-Si11-C12 -168°; hydrogen bond O7-H···N17 2.00 Å | 0.01 |
| 3 | C1-O2-C3-N4 0°; N4-C5-C6-O7 -38°; C5-C6-O7-H28 103°; C5-C6-C8-C9 68°; C9-C10-Si11-C12 -80°; hydrogen bond O7-H···N17 1.99 Å | 0.09 |
| 4 | C1-O2-C3-N4 1°; N4-C5-C6-O7 172°; C5-C6-O7-H28 4°; C5-C6-C8-C9 -88°; C9-C10-Si11-C12 138°; hydrogen bond O7-H···N18 1.96 Å | 0.63 |
| 5 | C1-O2-C3-N4 2°; N4-C5-C6-O7 152°; C5-C6-O7-H28 31°; C5-C6-C8-C9 -173°; C9-C10-Si11-C12 101°; hydrogen bond O7-H···N18 2.10 Å | 1.64 |